Computed dissociation curves of C=CCSC=C and dimethyl sulfide, CSC, H···S (gas phase, molecules kept rigid in the shapes that they have in contact, zero with the same shapes far apart, machine-learned potential, ±0.4 kJ/mol)

| distance (Å) | energy (kJ/mol) |
| --- | --- |
| 2.42 | -7 |
| 2.62 | -14 |
| 2.82 | -16 |
| 3.02 | -15 |
| 3.22 | -13 |
| 3.52 | -10 |
| 3.82 | -7 |
| 4.32 | -4 |
| 4.82 | -3 |
| 5.82 | -1 |
| 6.82 | -1 |
| 8.82 | 0 |